Bonds broken and formed (computed, gas phase, 298.15 K, bond dissociation enthalpies in kcal/mol, machine-learned potential, ±0.5 kcal/mol)

N#CCCOC(=O)OCCl + OO (hydrogen peroxide) -> OOCCl + N#CCCOC(=O)O; broken O-C in N#CCCOC(=O)OCCl 99.3, O-O in OO (hydrogen peroxide) 50.1; formed O-O in OOCCl 43.9, C-O in N#CCCOC(=O)O 112.8; ΔH 149.4 - 156.7 = -7.3 kcal/mol

O=c1cc(OC(F)(F)F)oc2ccccc12 + ClCl (chlorine) -> Cl (hydrogen chloride) + O=c1cc(OC(F)(F)F)oc2c(Cl)cccc12; broken H-C in O=c1cc(OC(F)(F)F)oc2ccccc12 115.6, Cl-Cl in ClCl (chlorine) 57.8; formed H-Cl in Cl (hydrogen chloride) 103.0, C-Cl in O=c1cc(OC(F)(F)F)oc2c(Cl)cccc12 96.6; ΔH 173.4 - 199.6 = -26.2 kcal/mol

CC(=O)OCC=CC#N + Cl (hydrogen chloride) -> CC(=O)Cl (acetyl chloride) + N#CC=CCO; broken C-O in CC(=O)OCC=CC#N 99.8, Cl-H in Cl (hydrogen chloride) 103.0; formed C-Cl in CC(=O)Cl (acetyl chloride) 84.2, O-H in N#CC=CCO 105.9; ΔH 202.8 - 190.1 = 12.7 kcal/mol